**Computed reaction enthalpies from bond strengths (gas phase, 298.15 K, bond dissociation enthalpies in kJ/mol, ±3 kJ/mol)**

NCCOC(=O)C(O)F + [H][H] (hydrogen) → NCCOC(=O)CF + O (water)
Broken: C-O in NCCOC(=O)C(O)F 409, H-H in [H][H] (hydrogen) 435
Formed: C-H in NCCOC(=O)CF 391, O-H in O (water) 496
ΔH = 844 - 887 = -43 kJ/mol

NCCc1cccc(-c2ccc(N)cc2)c1 + O (water) → NO (hydroxylamine) + NCCc1cccc(-c2ccccc2)c1
Broken: N-C in NCCc1cccc(-c2ccc(N)cc2)c1 437, O-H in O (water) 496
Formed: N-O in NO (hydroxylamine) 266, C-H in NCCc1cccc(-c2ccccc2)c1 473
ΔH = 933 - 739 = 194 kJ/mol

CCc1cccc(-c2ccccc2)c1 + BrBr (bromine) → CCBr (bromoethane) + Brc1cccc(-c2ccccc2)c1
Broken: C-C in CCc1cccc(-c2ccccc2)c1 428, Br-Br in BrBr (bromine) 192
Formed: C-Br in CCBr (bromoethane) 296, C-Br in Brc1cccc(-c2ccccc2)c1 344
ΔH = 620 - 640 = -20 kJ/mol

CC(=O)OCNc1cccc(-c2ccccc2)c1 + C (methane) → COC(C)=O (methyl acetate) + CNc1cccc(-c2ccccc2)c1
Broken: O-C in CC(=O)OCNc1cccc(-c2ccccc2)c1 357, C-H in C (methane) 438
Formed: O-C in COC(C)=O (methyl acetate) 365, C-H in CNc1cccc(-c2ccccc2)c1 383
ΔH = 795 - 748 = 47 kJ/mol